**Deprotonation enthalpies (calculated, gas phase, 298.15 K, ±0.5 kcal/mol)**

**CCc1c[nH]c(C(C)(C)C)n1**

ion formed	atom	deprotonation enthalpy (kcal/mol)
CCc1c[n-]c(C(C)(C)C)n1	N	348.5

**C#CC(CO)CO**

ion formed	atom	deprotonation enthalpy (kcal/mol)
C#CC(C[O-])CO	O	353.8
[C-]#CC(CO)CO	C	363.8